Calculated positions (Å), displacements from the relaxed shape (Å), forces (eV/Å, ±0.009) and work on the way back, half of force times distance (eV), a distorted molecule. Atoms in the order of the SMILES, hydrogens last

C=C[C@@H](N/C=C/c1cccs1)C(C)=O

Positions:
C1 1.265 -1.166 -2.030
C2 0.725 -1.905 -1.179
C3 -0.657 -1.552 -0.371
N4 -1.193 -0.282 -0.950
C5 -0.956 0.923 -0.378
C6 0.250 1.128 0.341
C7 0.503 2.442 0.982
C8 1.613 2.894 1.602
C9 1.590 4.086 2.047
C10 0.529 4.849 1.618
S11 -0.633 3.778 0.757
C12 -1.712 -2.747 -0.593
C13 -1.094 -4.041 -0.437
O14 -2.777 -2.545 -1.095
H15 0.728 -0.366 -2.412
H16 2.122 -1.563 -2.402
H17 1.121 -2.778 -0.430
H18 -0.589 -1.465 0.735
H19 -2.285 -0.532 -1.305
H20 -1.641 1.827 -0.643
H21 0.912 0.396 0.614
H22 2.435 2.103 1.813
H23 2.379 4.649 2.477
H24 0.214 5.924 1.681
H25 -0.576 -4.509 -0.995
H26 -0.602 -4.021 0.599
H27 -2.058 -4.760 -0.283

Displacements:
C1 0.034 0.061 -0.011
C2 0.026 -0.004 -0.175
C3 -0.004 0.035 0.033
N4 0.056 0.104 -0.046
C5 -0.028 0.083 -0.014
C6 0.100 0.009 -0.051
C7 0.041 0.007 0.066
C8 0.014 0.093 0.012
C9 -0.027 -0.085 0.078
C10 0.038 0.015 0.036
S11 -0.033 -0.013 -0.002
C12 -0.090 0.002 0.048
C13 0.054 0.086 -0.164
O14 -0.057 0.003 0.013
H15 0.022 0.030 0.055
H16 -0.082 -0.072 0.006
H17 -0.122 -0.060 0.117
H18 -0.065 0.063 0.045
H19 -0.079 -0.013 -0.115
H20 -0.018 0.201 -0.011
H21 0.038 0.050 -0.004
H22 0.038 0.000 0.015
H23 -0.050 0.007 -0.025
H24 -0.023 0.055 -0.051
H25 -0.090 -0.014 0.062
H26 -0.020 0.093 -0.058
H27 -0.055 0.029 -0.095

Forces:
C1 0.629 1.166 -1.987
C2 -4.182 -4.625 9.427
C3 -0.452 1.005 -2.020
N4 -4.791 -3.225 -1.175
C5 2.341 1.760 1.130
C6 -3.986 3.197 -0.526
C7 -2.038 -0.613 -2.212
C8 2.361 -9.499 -0.900
C9 -0.289 8.770 1.454
C10 -2.329 0.166 -0.712
S11 1.815 0.337 1.051
C12 2.877 2.714 -2.305
C13 -9.121 1.665 11.208
O14 -1.239 0.257 0.153
H15 -0.544 1.538 -0.827
H16 2.686 -0.177 -1.452
H17 0.105 1.774 -2.873
H18 0.766 0.079 -0.542
H19 3.777 1.184 1.329
H20 1.253 -1.955 0.500
H21 1.347 -1.943 0.232
H22 -1.282 1.630 -0.350
H23 0.809 -0.070 0.682
H24 0.798 -1.355 0.282
H25 6.961 -4.885 -7.986
H26 -0.431 -0.236 -1.369
H27 2.161 1.338 -0.209

Work:
C1 -0.057
C2 0.870
C3 0.015
N4 0.275
C5 -0.032
C6 0.172
C7 0.117
C8 0.431
C9 0.312
C10 0.056
S11 0.033
C12 0.182
C13 1.094
O14 -0.037
H15 0.006
H16 0.108
H17 0.228
H18 0.035
H19 0.233
H20 0.211
H21 0.023
H22 0.027
H23 0.029
H24 0.054
H25 0.527
H26 -0.033
H27 0.030

Sum of the work: 4.906 eV. Energy above the relaxed shape: 4.919 eV